Bonds broken and formed (computed, isolated molecules, 298.15 K, bond dissociation enthalpies in kJ/mol, machine-learned potential, ±2 kJ/mol)

CC(Cl)C1CCC1 + OO (hydrogen peroxide) → CC(O)(Cl)C1CCC1 + O (water)
Broken: C-H in CC(Cl)C1CCC1 402, O-O in OO (hydrogen peroxide) 210
Formed: C-O in CC(O)(Cl)C1CCC1 404, H-O in O (water) 496
ΔH = 612 - 900 = -288 kJ/mol

CC(C)CC(C)C + CCl (chloromethane) → CC(C)CC(C)(C)C + Cl (hydrogen chloride)
Broken: C-H in CC(C)CC(C)C 403, C-Cl in CCl (chloromethane) 350
Formed: C-C in CC(C)CC(C)(C)C 353, H-Cl in Cl (hydrogen chloride) 431
ΔH = 753 - 784 = -31 kJ/mol

CCC(=O)C(=O)O + Cl (hydrogen chloride) → O=C(O)C(=O)CCl + C (methane)
Broken: C-C in CCC(=O)C(=O)O 349, Cl-H in Cl (hydrogen chloride) 431
Formed: C-Cl in O=C(O)C(=O)CCl 303, C-H in C (methane) 438
ΔH = 780 - 741 = 39 kJ/mol

NCC=CC(=O)O + S (hydrogen sulfide) → NCS + C=CC(=O)O (acrylic acid)
Broken: C-C in NCC=CC(=O)O 401, S-H in S (hydrogen sulfide) 380
Formed: C-S in NCS 289, C-H in C=CC(=O)O (acrylic acid) 469
ΔH = 781 - 758 = 23 kJ/mol

O=C(O)CN=CCCO + Br (hydrogen bromide) → OCCBr + C=NCC(=O)O
Broken: C-C in O=C(O)CN=CCCO 396, Br-H in Br (hydrogen bromide) 365
Formed: C-Br in OCCBr 303, C-H in C=NCC(=O)O 413
ΔH = 761 - 716 = 45 kJ/mol